Tautomers, calculated (isolated molecules, 298.15 K, ±0.02 eV)

tautomer A	tautomer B	ΔH (A to B) (eV)	ΔG (A to B) (eV)
C=C(O)Nc1cncc(Br)c1	CC(=O)Nc1cncc(Br)c1	-1.045	-1.070
CC(O)=Nc1cncc(Br)c1	CC(=O)Nc1cncc(Br)c1	-0.419	-0.448
C=C(O)Nc1cncc(C(=O)O)c1	CC(=O)Nc1cncc(C(=O)O)c1	-1.042	-1.072
CC(O)=Nc1cncc(C(=O)O)c1	CC(=O)Nc1cncc(C(=O)O)c1	-0.411	-0.438
CC(O)=Nc1cncc(C(C)(C)C)c1	CC(=O)Nc1cncc(C(C)(C)C)c1	-0.446	-0.475
C=C(O)Nc1cncc(C(C)(C)C)c1	CC(=O)Nc1cncc(C(C)(C)C)c1	-1.062	-1.087
C=C(O)Nc1cncc(C(C)=O)c1	CC(=O)Nc1cncc(C(C)=O)c1	-1.040	-1.061
CC(=O)c1cncc(N=C(C)O)c1	CC(=O)Nc1cncc(C(C)=O)c1	-0.412	-0.436
C=C(O)Nc1cncc(C(=C)O)c1	CC(=O)Nc1cncc(C(C)=O)c1	-1.556	-1.596
C=C(O)c1cncc(N=C(C)O)c1	CC(=O)Nc1cncc(C(C)=O)c1	-0.939	-0.975
C=C(O)Nc1cncc(C(C)C)c1	CC(=O)Nc1cncc(C(C)C)c1	-1.086	-1.113
CC(O)=Nc1cncc(C(C)C)c1	CC(=O)Nc1cncc(C(C)C)c1	-0.455	-0.479
C=C(O)Nc1cncc(C(F)(F)F)c1	CC(=O)Nc1cncc(C(F)(F)F)c1	-1.041	-1.066
CC(O)=Nc1cncc(C(F)(F)F)c1	CC(=O)Nc1cncc(C(F)(F)F)c1	-0.416	-0.446
CC(O)=Nc1cncc(C(=N)O)c1	CC(=O)Nc1cncc(C(N)=O)c1	-0.990	-1.029
CC(=O)Nc1cncc(C(=N)O)c1	CC(=O)Nc1cncc(C(N)=O)c1	-0.501	-0.517
C=C(O)Nc1cncc(C(=N)O)c1	CC(=O)Nc1cncc(C(N)=O)c1	-1.554	-1.593
C=C(O)Nc1cncc(C(N)=O)c1	CC(=O)Nc1cncc(C(N)=O)c1	-1.049	-1.074
C=C(O)Nc1cncc(C2CC2)c1	CC(=O)Nc1cncc(C2CC2)c1	-1.003	-1.035
CC(O)=Nc1cncc(C2CC2)c1	CC(=O)Nc1cncc(C2CC2)c1	-0.384	-0.418